# Enthalpies of homolysis (computed, isolated molecules, 298.15 K, ±0.5 kcal/mol)

## CC(=O)C(O)C(C)=O

bond	radicals formed	enthalpy of homolysis (kcal/mol)
C-C	[CH3] (methyl radical) + CC(=O)C(O)[C]=O	87.0
C-C	C[C]=O (acetyl radical) + CC(=O)[CH]O	65.1
C-O	CC(=O)[CH]C(C)=O + [OH] (hydroxyl radical)	89.2
C-H	[CH2]C(=O)C(O)C(C)=O + [H] (hydrogen atom)	95.8
C-H	CC(=O)[C](O)C(C)=O + [H] (hydrogen atom)	76.4
O-H	CC(=O)C([O])C(C)=O + [H] (hydrogen atom)	108.2

## COC(=O)c1cccc(OC)c1

bond	radicals formed	enthalpy of homolysis (kcal/mol)
C-O	[CH3] (methyl radical) + COc1cccc(C([O])=O)c1	87.6
C-O	C[O] (methoxy radical) + COc1cccc([C]=O)c1	100.5
C-C	CO[C]=O + COc1c[c]ccc1	108.0
C-O	COC(=O)c1c[c]ccc1 + C[O] (methoxy radical)	102.5
C-O	COC(=O)c1cccc([O])c1 + [CH3] (methyl radical)	66.6
C-H	[CH2]OC(=O)c1cccc(OC)c1 + [H] (hydrogen atom)	99.1
C-H	COC(=O)c1[c]ccc(OC)c1 + [H] (hydrogen atom)	114.6
C-H	COC(=O)c1c[c]cc(OC)c1 + [H] (hydrogen atom)	112.9
C-H	COC(=O)c1cc[c]c(OC)c1 + [H] (hydrogen atom)	113.3
C-H	[CH2]Oc1cccc(C(=O)OC)c1 + [H] (hydrogen atom)	98.1
C-H	COC(=O)c1[c]c(OC)ccc1 + [H] (hydrogen atom)	113.9

## O=C(O)c1cc(C(=O)N2CCCCC2)cc2ncccc12

bond	radicals formed	enthalpy of homolysis (kcal/mol)
C-O	O=[C]c1cc(C(=O)N2CCCCC2)cc2ncccc12 + [OH] (hydroxyl radical)	107.9
C-C	O=[C]O + O=C(c1c[c]c2cccnc2c1)N1CCCCC1	104.7
C-C	O=C(O)c1c[c]cc2ncccc12 + O=[C]N1CCCCC1	98.1
C-N	O=[C]c1cc(C(=O)O)c2cccnc2c1 + C1CC[N]CC1	91.4
O-H	[O]C(=O)c1cc(C(=O)N2CCCCC2)cc2ncccc12 + [H] (hydrogen atom)	109.1
C-H	O=C(O)c1[c]c(C(=O)N2CCCCC2)cc2ncccc12 + [H] (hydrogen atom)	114.9
C-H	O=C(O)c1cc(C(=O)N2[CH]CCCC2)cc2ncccc12 + [H] (hydrogen atom)	96.0
C-H	O=C(O)c1cc(C(=O)N2C[CH]CCC2)cc2ncccc12 + [H] (hydrogen atom)	100.7
C-H	O=C(O)c1cc(C(=O)N2CC[CH]CC2)cc2ncccc12 + [H] (hydrogen atom)	99.1
C-H	O=C(O)c1cc(C(=O)N2CCCCC2)[c]c2ncccc12 + [H] (hydrogen atom)	113.8
C-H	O=C(O)c1cc(C(=O)N2CCCCC2)cc2n[c]ccc12 + [H] (hydrogen atom)	106.5
C-H	O=C(O)c1cc(C(=O)N2CCCCC2)cc2nc[c]cc12 + [H] (hydrogen atom)	113.2
C-H	O=C(O)c1cc(C(=O)N2CCCCC2)cc2ncc[c]c12 + [H] (hydrogen atom)	112.2

## FC(F)(F)C1CCCC1C(F)(F)F

bond	radicals formed	enthalpy of homolysis (kcal/mol)
C-F	[F] (fluorine atom) + F[C](F)C1CCCC1C(F)(F)F	126.2
C-C	F[C](F)F + FC(F)(F)C1[CH]CCC1	94.9
C-H	FC(F)(F)[C]1CCCC1C(F)(F)F + [H] (hydrogen atom)	96.9
C-H	FC(F)(F)C1[CH]CCC1C(F)(F)F + [H] (hydrogen atom)	96.3
C-H	FC(F)(F)C1C[CH]CC1C(F)(F)F + [H] (hydrogen atom)	96.5

## FC(F)NC(=S)NOC(F)(F)F

bond	radicals formed	enthalpy of homolysis (kcal/mol)
C-F	[F] (fluorine atom) + F[CH]NC(=S)NOC(F)(F)F	118.4
C-N	F[CH]F + [NH]C(=S)NOC(F)(F)F	89.9
C-N	[NH]C(F)F + FC(F)(F)ON[C]=S	92.0
C-N	FC(F)N[C]=S + [NH]OC(F)(F)F	75.7
N-O	[NH]C(=S)NC(F)F + [O]C(F)(F)F	54.9
C-O	[O]NC(=S)NC(F)F + F[C](F)F	68.0
C-F	F[C](F)ONC(=S)NC(F)F + [F] (fluorine atom)	128.2
C-H	F[C](F)NC(=S)NOC(F)(F)F + [H] (hydrogen atom)	104.7
N-H	FC(F)[N]C(=S)NOC(F)(F)F + [H] (hydrogen atom)	99.4
N-H	FC(F)NC(=S)[N]OC(F)(F)F + [H] (hydrogen atom)	85.7

## C=CC=NC(F)F

bond	radicals formed	enthalpy of homolysis (kcal/mol)
C-C	[CH]=C (vinyl radical) + [CH]=NC(F)F	106.9
C-N	C=CC=[N] + F[CH]F	85.2
C-F	C=CC=N[CH]F + [F] (fluorine atom)	99.9
C-H	[CH]=CC=NC(F)F + [H] (hydrogen atom)	112.0
C-H	C=[C]C=NC(F)F + [H] (hydrogen atom)	107.2
C-H	C=C[C]=NC(F)F + [H] (hydrogen atom)	100.7
C-H	C=CC=N[C](F)F + [H] (hydrogen atom)	84.0